# Calculated isomers (gas phase, 298.15 K)

## C4H7NO3 (±0.18 kcal/mol)

isomer: relative enthalpy (kcal/mol)
- COC(=O)/C(C)=N\O: 3.4
- COC(=O)/C(C)=N/O: 0.0

## C12H10FN (±0.6 kcal/mol)

- C#CC/N=C/C=C/c1ccc(F)cc1: 67.9
- CC#C/N=C/C=C/c1ccc(F)cc1: 62.7
- CC#C[C@@H](C#N)Cc1ccc(F)cc1: 47.1
- N#Cc1ccc([C@@H]2C=C(CF)C2)cc1: 42.5
- N#CCC1=C[C@@H](c2ccc(F)cc2)C1: 41.5
- C=C(/C=C/c1ccc(F)cc1)CC#N: 28.3
- Fc1ccc2ccc(C3CC3)nc2c1: 14.4
- C=Cc1ccc(-c2ccc(F)cc2)[nH]1: 13.9
- Fc1ccc(Cc2ccccc2)nc1: 5.8
- Fc1ccc(Cc2ccncc2)cc1: 5.8
- Fc1ccc(Cc2ccccc2)cn1: 0.8
- Fc1cc(Cc2ccccc2)ccn1: 0.0